Calculated enthalpies of homolysis of Oc1ccncc1Cl (isolated molecules, 298.15 K, ±1.9 kJ/mol):

| bond | radicals formed | enthalpy of homolysis (kJ/mol) |
| --- | --- | --- |
| O-H | [O]c1ccncc1Cl + [H] | 399.5 |
| C-Cl | Oc1[c]cncc1 + [Cl] | 411.9 |
| C-H | Oc1ccn[c]c1Cl + [H] | 452.8 |
| C-H | Oc1c[c]ncc1Cl + [H] | 453.5 |
| C-H | Oc1[c]cncc1Cl + [H] | 482.1 |
| C-O | [OH] + Clc1[c]ccnc1 | 484.0 |